**Bonds broken and formed (calculated, gas phase, 298.15 K, bond dissociation enthalpies in kJ/mol, ±2 kJ/mol)**

OCCCO + hydrogen bromide, Br -> OCC(Br)CO + hydrogen, [H][H]: ΔH 46 kJ/mol
  broken: C-H in OCCCO 422, Br-H in hydrogen bromide, Br 365
  formed: C-Br in OCC(Br)CO 306, H-H in hydrogen, [H][H] 435

CC(O)=CCc1ccccc1 + hydrogen fluoride, F -> fluorobenzene, Fc1ccccc1 + CC=C(C)O: ΔH 47 kJ/mol
  broken: C-C in CC(O)=CCc1ccccc1 363, F-H in hydrogen fluoride, F 570
  formed: C-F in fluorobenzene, Fc1ccccc1 530, C-H in CC=C(C)O 356